## Isomers, computed (isolated molecules, 298.15 K, from a machine-learned potential, ±0.3 kcal/mol)

### C9H15NS

isomer: ΔH relative to the lowest isomer listed (kcal/mol)
- CS[C@H]1C=C[C@H](N(C)C)C=C1: 0.0
- CS[C@H]1C=C[C@@H](N(C)C)C=C1: 0.4

### C7H12S

- CCC(=S)C1CCC1: 0.0
- C=CCSCC1CC1: 9.0
- C#CCC[C@@H](C)SC: 12.3

### C5H12ClOP

- CP(C)[C@@H](Cl)CCO: 0.0
- CP(C)[C@@H](O)CCCl: 1.0
- CO[C@@H](Cl)CP(C)C: 5.0
- CP(C)COCCCl: 11.9

### C16H22O

- C=C[C@@H](CCO)C[C@H](C=C)c1ccc(C)cc1: 0.0
- C=C[C@@H](CCO)C[C@@H](C=C)c1ccc(C)cc1: 1.3